Conformers of COc1ccc2ccc(NC(C)=O)nc2c1, computed (gas phase, atoms numbered as in the SMILES, hydrogens last, from a machine-learned potential, ±0.4 kJ/mol)

conformer: shape | relative energy (kJ/mol)
- 1: C1-O2-C3-C4 -180°; C8-C9-N10-C11 -1°; C9-N10-C11-C12 -178° | 0.00
- 2: C1-O2-C3-C4 1°; C8-C9-N10-C11 -1°; C9-N10-C11-C12 -179° | 8.36
- 3: C1-O2-C3-C4 180°; C8-C9-N10-C11 -179°; C9-N10-C11-C12 -1° | 11.60
- 4: C1-O2-C3-C4 180°; C8-C9-N10-C11 0°; C9-N10-C11-C12 -1° | 19.22
- 5: C1-O2-C3-C4 0°; C8-C9-N10-C11 180°; C9-N10-C11-C12 0° | 19.31